Enthalpies of homolysis (computed, gas phase, 298.15 K, ±1.9 kJ/mol)

C=Cc1ncc(C)cn1:

bond  radicals formed           enthalpy of homolysis (kJ/mol)
C-C   [CH]=C + Cc1cn[c]nc1      481.3
C-C   C=Cc1nc[c]cn1 + [CH3]     441.9
C-H   [CH]=Cc1ncc(C)cn1 + [H]   470.3
C-H   C=[C]c1ncc(C)cn1 + [H]    469.9
C-H   C=Cc1n[c]c(C)cn1 + [H]    441.1
C-H   [CH2]c1cnc(C=C)nc1 + [H]  372.7

O=C(CF)CC(F)(F)F:

bond  radicals formed            enthalpy of homolysis (kJ/mol)
C-C   O=[C]CC(F)(F)F + [CH2]F    348.1
C-F   [CH2]C(=O)CC(F)(F)F + [F]  431.4
C-C   O=[C]CF + [CH2]C(F)(F)F    352.2
C-C   [CH2]C(=O)CF + F[C](F)F    377.9
C-F   O=C(CF)C[C](F)F + [F]      528.4
C-H   O=C([CH]F)CC(F)(F)F + [H]  378.8
C-H   O=C([CH]C(F)(F)F)CF + [H]  409.1

C#CC=CCCN:

bond  radicals formed       enthalpy of homolysis (kJ/mol)
C-C   [C]#C + [CH]=CCCN     582.0
C-C   [CH]=CC#C + [CH2]CN   438.0
C-C   C#CC=C[CH2] + [CH2]N  270.7
C-N   C#CC=CC[CH2] + [NH2]  363.4
C-H   [C]#CC=CCCN + [H]     543.8
C-H   C#C[C]=CCCN + [H]     428.0
C-H   C#CC=[C]CCN + [H]     458.4
C-H   C#CC=C[CH]CN + [H]    348.1
C-H   C#CC=CC[CH]N + [H]    385.3
N-H   C#CC=CCC[NH] + [H]    418.9

ClCCOC1CN1:

bond  radicals formed        enthalpy of homolysis (kJ/mol)
C-Cl  [Cl] + [CH2]COC1CN1    354.9
C-C   [CH2]Cl + [CH2]OC1CN1  360.7
C-O   [CH2]CCl + [O]C1CN1    302.3
C-O   [O]CCCl + [CH]1CN1     397.3
C-H   Cl[CH]COC1CN1 + [H]    413.9
C-H   ClC[CH]OC1CN1 + [H]    394.2
C-H   ClCCO[C]1CN1 + [H]     430.4
C-H   ClCCOC1[CH]N1 + [H]    439.8
N-H   ClCCOC1C[N]1 + [H]     404.8